**Conformers, computed (isolated molecules, atoms numbered as in the SMILES, hydrogens last, machine-learned potential, ±0.4 kJ/mol)**

**C=CC/C=C\CO[C@@H](C=C)B(O)O**

{"conformer": "1", "shape": "C1-C2-C3-C4 116°; C2-C3-C4-C5 108°; C4-C5-C6-O7 118°; C5-C6-O7-C8 -177°; C6-O7-C8-C9 78°; hydrogen bond O12-H···O7 2.12 Å", "delta_e_kj_per_mol": 0.0}
{"conformer": "2", "shape": "C1-C2-C3-C4 -114°; C2-C3-C4-C5 -104°; C4-C5-C6-O7 64°; C5-C6-O7-C8 62°; C6-O7-C8-C9 63°; hydrogen bond O12-H···O7 2.09 Å", "delta_e_kj_per_mol": 3.0}
{"conformer": "3", "shape": "C1-C2-C3-C4 -122°; C2-C3-C4-C5 129°; C4-C5-C6-O7 61°; C5-C6-O7-C8 69°; C6-O7-C8-C9 82°; hydrogen bond O12-H···O7 2.11 Å", "delta_e_kj_per_mol": 5.0}

**C=CC/C=C\CO[C@@H](C=C)C(=O)OC**

{"conformer": "1", "shape": "C1-C2-C3-C4 117°; C2-C3-C4-C5 -127°; C4-C5-C6-O7 110°; C5-C6-O7-C8 -75°; C6-O7-C8-C9 165°", "delta_e_kj_per_mol": 0.0}
{"conformer": "2", "shape": "C1-C2-C3-C4 113°; C2-C3-C4-C5 127°; C4-C5-C6-O7 -127°; C5-C6-O7-C8 82°; C6-O7-C8-C9 171°", "delta_e_kj_per_mol": 2.8}
{"conformer": "3", "shape": "C1-C2-C3-C4 -9°; C2-C3-C4-C5 97°; C4-C5-C6-O7 124°; C5-C6-O7-C8 175°; C6-O7-C8-C9 167°", "delta_e_kj_per_mol": 4.2}
{"conformer": "4", "shape": "C1-C2-C3-C4 -124°; C2-C3-C4-C5 96°; C4-C5-C6-O7 115°; C5-C6-O7-C8 -70°; C6-O7-C8-C9 168°", "delta_e_kj_per_mol": 4.6}
{"conformer": "5", "shape": "C1-C2-C3-C4 -116°; C2-C3-C4-C5 -116°; C4-C5-C6-O7 -115°; C5-C6-O7-C8 78°; C6-O7-C8-C9 168°", "delta_e_kj_per_mol": 4.9}